Tautomers (calculated, isolated molecules, 298.15 K, ±2 kJ/mol)

tautomer A: tautomer B | ΔH (A to B) (kJ/mol) | ΔG (A to B) (kJ/mol) | B at equilibrium (%)
- COC(=O)CC(C)(C)C(C)(C)C: COC(O)=CC(C)(C)C(C)(C)C | 110 | 108 | <1
- COC(=O)CC(C)(C)C(N)=O: COC(O)=CC(C)(C)C(=N)O | 162 | 163 | <1
- COC(=O)CC(C)(C)C(N)=O: COC(=O)CC(C)(C)C(=N)O | 52 | 53 | <1
- COC(=O)CC(C)(C)C(N)=O: COC(O)=CC(C)(C)C(N)=O | 95 | 99 | <1